## Computed conformers (isolated molecules, atoms numbered as in the SMILES, hydrogens last, ±0.004 eV)

### CS[C@]1(Cl)CC[C@H]1NO

| conformer | shape | energy above the lowest (eV) |
| --- | --- | --- |
| 1 | C1-S2-C3-Cl4 -58°; C6-C7-N8-O9 178°; C7-N8-O9-H19 126° | 0.000 |
| 2 | C1-S2-C3-Cl4 64°; C6-C7-N8-O9 -175°; C7-N8-O9-H19 -104° | 0.098 |
| 3 | C1-S2-C3-Cl4 -65°; C6-C7-N8-O9 -60°; C7-N8-O9-H19 -124° | 0.102 |
| 4 | C1-S2-C3-Cl4 -62°; C6-C7-N8-O9 -85°; C7-N8-O9-H19 127° | 0.116 |
| 5 | C1-S2-C3-Cl4 64°; C6-C7-N8-O9 -86°; C7-N8-O9-H19 127° | 0.128 |

### CS[C@]1(Cl)CC[C@@H]1NO

| conformer | shape | energy above the lowest (eV) |
| --- | --- | --- |
| 1 | C1-S2-C3-Cl4 -51°; C6-C7-N8-O9 -177°; C7-N8-O9-H19 -123° | 0.000 |
| 2 | C1-S2-C3-Cl4 -61°; C6-C7-N8-O9 -34°; C7-N8-O9-H19 -100° | 0.087 |
| 3 | C1-S2-C3-Cl4 60°; C6-C7-N8-O9 81°; C7-N8-O9-H19 -126° | 0.125 |
| 4 | C1-S2-C3-Cl4 60°; C6-C7-N8-O9 -172°; C7-N8-O9-H19 60° | 0.126 |
| 5 | C1-S2-C3-Cl4 59°; C6-C7-N8-O9 -31°; C7-N8-O9-H19 -118° | 0.134 |